Reaction enthalpies from bond strengths, calculated (gas phase, 298.15 K, bond dissociation enthalpies in kJ/mol, ±2 kJ/mol)

COC(=O)c1cc(C=O)on1 + hydrogen, [H][H] -> O=Cc1cc(C(=O)O)no1 + methane, C; broken O-C in COC(=O)c1cc(C=O)on1 379.2, H-H in hydrogen, [H][H] 435.4; formed O-H in O=Cc1cc(C(=O)O)no1 468.2, C-H in methane, C 438.0; ΔH 814.6 - 906.2 = -91.6 kJ/mol

N#CCC(O)CCF + hydrogen peroxide, OO -> N#CCC(O)O + OCCF; broken C-C in N#CCC(O)CCF 375.6, O-O in hydrogen peroxide, OO 209.5; formed C-O in N#CCC(O)O 419.9, C-O in OCCF 399.7; ΔH 585.1 - 819.6 = -234.5 kJ/mol